Enthalpies of isomers, computed (isolated molecules, 298.15 K)

**C6H12OS (±0.8 kJ/mol)**

isomer: enthalpy above the lowest of these (kJ/mol)
CC(C)/C=C\[C@H](O)S: 6
CC(C)/C=C/[C@H](O)S: 0

**C3H4ClF2NO2 (±1.7 kJ/mol)**

O=[N+]([O-])C[C@H](Cl)C(F)F: 332
O=C(O)[C@H](Cl)NC(F)F: 25
O=C(O)N(CCl)C(F)F: 0

**C7H15N3 (±0.8 kJ/mol)**

NC[C@@]12NCC[C@H]1CCN2: 65
NC[C@@]12NCC[C@@H]1CCN2: 0